## Bond dissociation enthalpy by substituent (computed, isolated molecules, 298.15 K, from a machine-learned potential, ±0.02 eV)

| substituent | molecule | product | bond dissociation enthalpy (eV) |
| --- | --- | --- | --- |
| mercapto | OCc1ccc(S)cc1 | OCc1c[c]c(S)cc1 + [H] | 4.887 |
| chloro | OCc1ccc(Cl)cc1 | OCc1c[c]c(Cl)cc1 + [H] | 4.954 |
| chloromethyl | OCc1ccc(CCl)cc1 | OCc1c[c]c(CCl)cc1 + [H] | 4.902 |
| methoxy | COc1ccc(CO)cc1 | COc1[c]cc(CO)cc1 + [H] | 4.870 |
| dimethylamino | CN(C)c1ccc(CO)cc1 | CN(C)c1[c]cc(CO)cc1 + [H] | 4.815 |
| methyl | Cc1ccc(CO)cc1 | Cc1[c]cc(CO)cc1 + [H] | 4.873 |
| acetyl | CC(=O)c1ccc(CO)cc1 | CC(=O)c1[c]cc(CO)cc1 + [H] | 4.843 |
| cyclobutyl | OCc1ccc(C2CCC2)cc1 | OCc1c[c]c(C2CCC2)cc1 + [H] | 4.852 |
| H | OCc1ccccc1 | OCc1c[c]ccc1 + [H] | 4.879 |
| vinyl | C=Cc1ccc(CO)cc1 | C=Cc1[c]cc(CO)cc1 + [H] | 4.891 |
| 4-chlorophenyl | OCc1ccc(-c2ccc(Cl)cc2)cc1 | OCc1c[c]c(-c2ccc(Cl)cc2)cc1 + [H] | 4.841 |
| formyl | O=Cc1ccc(CO)cc1 | O=Cc1[c]cc(CO)cc1 + [H] | 4.920 |